**Vibrations (computed, isolated molecules, harmonic)**

C=C(CO/C=C/[Si](C)(C)C)S(C)(=O)=O, C9H18O3SSi

Harmonic vibrations (cm^-1): 21, 25, 48, 72, 85, 95, 145, 152, 156, 174, 182, 188, 191, 198, 220, 232, 254, 274, 315, 328, 332, 346, 450, 455, 490, 540, 609, 634, 675, 677, 701, 702, 728, 753, 758, 804, 816, 821, 862, 866, 900, 974, 982, 983, 986, 995, 1006, 1037, 1164, 1182, 1241, 1260, 1287, 1288, 1294, 1296, 1351, 1367, 1375, 1401, 1448, 1454, 1458, 1460, 1462, 1468, 1470, 1472, 1479, 1505, 1644, 1691, 3026, 3027, 3027, 3028, 3064, 3082, 3107, 3108, 3110, 3112, 3113, 3114, 3150, 3151, 3168, 3190, 3192, 3253
Zero-point energy: 162.7 kcal/mol
Entropy at 298.15 K (vibrations below 60 cm^-1 counted as 60): 584.2 J/(mol K)
Rotational constants (GHz): 1.261, 0.194, 0.189

[C-]#[N+]Cc1cccs1, C6H5NS

Harmonic vibrations (cm^-1): 26, 98, 226, 248, 282, 383, 496, 569, 639, 695, 717, 765, 845, 873, 918, 956, 967, 1064, 1101, 1197, 1249, 1305, 1372, 1403, 1481, 1494, 1584, 2189, 3073, 3123, 3211, 3229, 3256
Zero-point energy: 58.7 kcal/mol
Entropy at 298.15 K (vibrations below 60 cm^-1 counted as 60): 361.6 J/(mol K)
Rotational constants (GHz): 4.010, 1.226, 1.052

C/C(=C/CO)C(N)=O, C5H9NO2

Harmonic vibrations (cm^-1): 47, 140, 172, 183, 228, 236, 308, 328, 380, 487, 519, 592, 629, 638, 740, 780, 887, 922, 1030, 1064, 1069, 1094, 1118, 1173, 1270, 1329, 1387, 1414, 1422, 1455, 1495, 1508, 1510, 1627, 1687, 1737, 3024, 3033, 3089, 3108, 3134, 3150, 3616, 3732, 3758
Zero-point energy: 89.0 kcal/mol
Entropy at 298.15 K (vibrations below 60 cm^-1 counted as 60): 384.3 J/(mol K)
Rotational constants (GHz): 3.080, 1.624, 1.146

CC(=O)/C=C\C(=O)OCCO, C7H10O4

Harmonic vibrations (cm^-1): 19, 54, 90, 117, 134, 153, 173, 218, 255, 292, 371, 421, 444, 502, 508, 591, 626, 648, 752, 789, 846, 874, 906, 947, 991, 997, 1045, 1060, 1109, 1133, 1194, 1220, 1257, 1296, 1321, 1396, 1404, 1424, 1432, 1436, 1472, 1482, 1484, 1502, 1669, 1754, 1788, 3043, 3047, 3078, 3100, 3113, 3153, 3168, 3175, 3197, 3786
Zero-point energy: 105.0 kcal/mol
Entropy at 298.15 K (vibrations below 60 cm^-1 counted as 60): 449.0 J/(mol K)
Rotational constants (GHz): 1.485, 0.920, 0.643

CN(C)CS(=O)(=O)NCC(F)(F)F, C5H11F3N2O2S

Harmonic vibrations (cm^-1): 31, 44, 72, 80, 113, 160, 192, 218, 245, 252, 290, 294, 334, 347, 370, 408, 429, 453, 498, 526, 541, 568, 594, 662, 771, 844, 857, 873, 946, 980, 1072, 1078, 1128, 1157, 1163, 1181, 1191, 1196, 1212, 1302, 1309, 1316, 1318, 1352, 1400, 1421, 1448, 1458, 1480, 1484, 1488, 1500, 1506, 1517, 1522, 2964, 2967, 3003, 3082, 3091, 3097, 3139, 3146, 3151, 3158, 3604
Zero-point energy: 115.2 kcal/mol
Entropy at 298.15 K (vibrations below 60 cm^-1 counted as 60): 493.4 J/(mol K)
Rotational constants (GHz): 0.992, 0.535, 0.410

N/C=C/[C@H]1C[C@@H]1C(F)(F)F, C6H8F3N

Harmonic vibrations (cm^-1): 60, 68, 96, 168, 192, 248, 308, 351, 394, 412, 431, 546, 565, 617, 650, 658, 799, 817, 875, 913, 954, 971, 1012, 1052, 1083, 1108, 1118, 1159, 1181, 1192, 1240, 1243, 1298, 1336, 1361, 1386, 1460, 1518, 1657, 1738, 3141, 3154, 3161, 3180, 3199, 3253, 3562, 3668
Zero-point energy: 86.6 kcal/mol
Entropy at 298.15 K (vibrations below 60 cm^-1 counted as 60): 413.2 J/(mol K)
Rotational constants (GHz): 3.421, 0.571, 0.552